# Computed bond dissociation enthalpies of CCNC(S)n1c(OC(N)Br)nnc1C(C)=O (isolated molecules, 298.15 K, some bonds left out, from a machine-learned potential, ±0.03 eV)

| bond | radicals formed | bond dissociation enthalpy (eV) |
| --- | --- | --- |
| C-C | CCNC(S)n1[c]nnc1OC(N)Br + C[C]=O | 4.671 |
| N-H | CCNC(S)n1c(OC([NH])Br)nnc1C(C)=O + [H] | 4.479 |
| C-H | [CH2]CNC(S)n1c(OC(N)Br)nnc1C(C)=O + [H] | 4.425 |
| N-H | CC[N]C(S)n1c(OC(N)Br)nnc1C(C)=O + [H] | 4.190 |
| C-H | CCNC(S)n1c(O[C](N)Br)nnc1C(C)=O + [H] | 4.163 |
| C-H | [CH2]C(=O)c1nnc(OC(N)Br)n1C(S)NCC + [H] | 4.153 |
| C-N | CCNC(S)n1c(O[CH]Br)nnc1C(C)=O + [NH2] | 4.107 |
| C-H | C[CH]NC(S)n1c(OC(N)Br)nnc1C(C)=O + [H] | 4.054 |
| C-C | CCNC(S)n1c([C]=O)nnc1OC(N)Br + [CH3] | 3.942 |
| C-H | CCN[C](S)n1c(OC(N)Br)nnc1C(C)=O + [H] | 3.849 |
| S-H | CCNC([S])n1c(OC(N)Br)nnc1C(C)=O + [H] | 3.838 |
| C-C | [CH3] + [CH2]NC(S)n1c(OC(N)Br)nnc1C(C)=O | 3.692 |
| C-N | [CH2]C + CC(=O)c1nnc(OC(N)Br)n1C([NH])S | 3.673 |
| C-N | CC[NH] + CC(=O)c1nnc(OC(N)Br)n1[CH]S | 3.496 |
| C-N | CCN[CH]S + CC(=O)C1=NN=C(OC(N)Br)[N]1 | 3.353 |
| C-Br | CCNC(S)n1c(O[CH]N)nnc1C(C)=O + [Br] | 2.932 |
| C-S | CCN[CH]n1c(OC(N)Br)nnc1C(C)=O + [SH] | 2.812 |
| C-O | CCNC(S)n1c([O])nnc1C(C)=O + N[CH]Br | 2.682 |